# Enthalpies of isomers (calculated, gas phase, 298.15 K)

## C6H13N (±0.7 kJ/mol)

| isomer | enthalpy above the lowest of these (kJ/mol) |
| --- | --- |
| C/N=C\CC(C)C | 15 |
| C/N=C/CC(C)C | 0 |

## C9H14N2O (±2 kJ/mol)

| isomer | enthalpy above the lowest of these (kJ/mol) |
| --- | --- |
| CC(=O)N[C@@H]1CC[C@H](C#N)CC1 | 12 |
| N#CC[C@@H]1CC[C@@H](C(N)=O)CC1 | 0 |

## C8H14N2O2 (±0.9 kJ/mol)

| isomer | enthalpy above the lowest of these (kJ/mol) |
| --- | --- |
| CC(=O)N[C@H]1CC[C@H](C=O)NC1 | 0 |
| CC(=O)N[C@H]1CC[C@@H](C=O)NC1 | 0 |

## C6H5F2N3O3 (±1 kJ/mol)

| isomer | enthalpy above the lowest of these (kJ/mol) |
| --- | --- |
| O/N=C/c1cc(/C=N/OC(F)F)on1 | 3 |
| O/N=C\c1cc(/C=N/OC(F)F)on1 | 7 |
| O/N=C/c1cc(/C=N\OC(F)F)on1 | 0 |
| O/N=C\c1cc(/C=N\OC(F)F)on1 | 4 |

## C5H9NO2 (±0.8 kJ/mol)

| isomer | enthalpy above the lowest of these (kJ/mol) |
| --- | --- |
| C/C(=C/CO)C(N)=O | 0 |
| C/C(=C\CO)C(N)=O | 8 |

## C8H13BO4 (±1 kJ/mol)

| isomer | enthalpy above the lowest of these (kJ/mol) |
| --- | --- |
| O=C(/C=C\C1CCC1)OCB(O)O | 5 |
| O=C(/C=C/C1CCC1)OCB(O)O | 0 |

## C8H14N2OS (±2 kJ/mol)

| isomer | enthalpy above the lowest of these (kJ/mol) |
| --- | --- |
| C1NC[C@H]2C[C@H]3SCO[C@H]3[C@@H]2N1 | 30 |
| N#C[C@H]1C[C@@H](S)C[C@@H](CCO)N1 | 0 |
| CC(C)[C@H](S)[C@H](C)c1cnon1 | 163 |
| CC(C)(C)[C@H](O)Cc1nncs1 | 3 |

## C21H31NO2 (±1.4 kJ/mol)

| isomer | enthalpy above the lowest of these (kJ/mol) |
| --- | --- |
| OCCN1[C@H](Oc2ccccc2)C[C@H]2CCCC[C@]23CCCC[C@@H]13 | 0 |
| OCCN1[C@H](Oc2ccccc2)C[C@H]2CCCC[C@@]23CCCC[C@H]13 | 48 |
| OCCN1[C@H](Oc2ccccc2)C[C@H]2CCCC[C@@]23CCCC[C@@H]13 | 0 |
| OCCN1[C@H](Oc2ccccc2)C[C@H]2CCCC[C@]23CCCC[C@H]13 | 35 |